# Conformers, calculated (gas phase, atoms numbered as in the SMILES, hydrogens last, ±0.1 kcal/mol)

## N=C(Br)CBr

conformer: shape | ΔE (kcal/mol)
1: N1-C2-C4-Br5 110° | 0.00
2: N1-C2-C4-Br5 108° | 4.01

8
N=C(Br)CBr conformer 1, 0.00 kcal/mol
N 0.197 -1.521 0.497
C -0.278 -0.468 0.009
Br -1.890 -0.400 -1.042
C 0.366 0.862 0.221
Br 1.138 1.514 -1.434
H -0.354 -2.347 0.280
H -0.354 1.608 0.538
H 1.176 0.753 0.932

8
N=C(Br)CBr conformer 2, 4.01 kcal/mol
N -1.262 1.174 0.130
C -0.607 0.208 -0.338
Br -1.368 -0.796 -1.763
C 0.753 -0.265 0.075
Br 0.631 -1.942 1.043
H -0.745 1.620 0.887
H 1.211 0.452 0.750
H 1.388 -0.451 -0.784

## C#CC/N=C/C=C\C#CC

1: C2-C3-N4-C5 120°; N4-C5-C6-C7 -180° | 0.00
2: C2-C3-N4-C5 -179°; N4-C5-C6-C7 179° | 1.80
3: C2-C3-N4-C5 122°; N4-C5-C6-C7 1° | 4.63
4: C2-C3-N4-C5 119°; N4-C5-C6-C7 8° | 4.64
5: C2-C3-N4-C5 -117°; N4-C5-C6-C7 7° | 4.70

19
C#CC/N=C/C=C\C#CC conformer 1, 0.00 kcal/mol
C -3.365 -0.283 -3.297
C -2.743 -0.809 -2.410
C -1.993 -1.436 -1.321
N -0.561 -1.394 -1.584
C 0.145 -0.762 -0.729
C 1.585 -0.669 -0.887
C 2.386 -0.025 -0.016
C 1.934 0.640 1.159
C 1.588 1.217 2.164
C 1.161 1.912 3.373
H -3.908 0.175 -4.085
H -2.289 -2.484 -1.250
H -2.255 -0.948 -0.374
H -0.296 -0.274 0.146
H 2.007 -1.151 -1.757
H 3.452 0.001 -0.204
H 0.101 1.750 3.558
H 1.332 2.983 3.278
H 1.717 1.555 4.238

19
C#CC/N=C/C=C\C#CC conformer 2, 1.80 kcal/mol
C -0.653 3.821 3.525
C -0.324 2.971 2.738
C 0.106 1.943 1.792
N -1.033 1.306 1.128
C -0.731 0.378 0.306
C -1.774 -0.327 -0.416
C -1.532 -1.307 -1.307
C -0.235 -1.777 -1.659
C 0.850 -2.202 -1.985
C 2.161 -2.708 -2.375
H -0.954 4.566 4.218
H 0.696 1.194 2.326
H 0.762 2.401 1.046
H 0.303 0.075 0.109
H -2.791 -0.024 -0.205
H -2.368 -1.783 -1.803
H 2.950 -2.215 -1.810
H 2.339 -2.533 -3.434
H 2.228 -3.779 -2.192

19
C#CC/N=C/C=C\C#CC conformer 3, 4.63 kcal/mol
C 1.502 -1.905 2.807
C 1.700 -1.631 1.652
C 1.963 -1.292 0.253
N 1.063 -0.244 -0.206
C 1.623 0.812 -0.649
C 0.891 1.966 -1.164
C -0.446 2.121 -1.239
C -1.430 1.188 -0.829
C -2.319 0.439 -0.495
C -3.321 -0.524 -0.061
H 1.318 -2.144 3.825
H 1.785 -2.177 -0.360
H 3.018 -1.013 0.141
H 2.715 0.904 -0.665
H 1.506 2.782 -1.521
H -0.818 3.050 -1.653
H -3.893 -0.130 0.777
H -4.015 -0.751 -0.867
H -2.842 -1.449 0.255

19
C#CC/N=C/C=C\C#CC conformer 4, 4.64 kcal/mol
C 1.169 3.136 1.377
C 0.838 2.040 1.753
C 0.457 0.707 2.222
N 0.281 -0.204 1.100
C 1.049 -1.221 1.086
C 1.019 -2.245 0.045
C 0.313 -2.220 -1.104
C -0.548 -1.185 -1.543
C -1.287 -0.332 -1.977
C -2.160 0.747 -2.418
H 1.460 4.100 1.044
H -0.495 0.780 2.748
H 1.209 0.349 2.936
H 1.788 -1.378 1.880
H 1.650 -3.105 0.222
H 0.414 -3.068 -1.769
H -1.653 1.369 -3.155
H -3.067 0.355 -2.873
H -2.437 1.376 -1.574

## CC(=O)c1ccc2cccc(F)c2c1

1: C1-C2-C4-C5 180° | 0.00
2: C1-C2-C4-C5 0° | 1.12

## CCC[C@@](O)(C#N)CC(=O)O

1: C1-C2-C3-C4 -180°; C2-C3-C4-O5 -58°; C3-C4-O5-H19 -175°; C3-C4-C8-C9 177°; C4-C8-C9-O10 -22°; hydrogen bond O5-H···O10 1.97 Å | 0.00
2: C1-C2-C3-C4 62°; C2-C3-C4-O5 169°; C3-C4-O5-H19 -177°; C3-C4-C8-C9 174°; C4-C8-C9-O10 -19°; hydrogen bond O5-H···O10 1.98 Å | 2.26
3: C1-C2-C3-C4 -78°; C2-C3-C4-O5 -169°; C3-C4-O5-H19 -176°; C3-C4-C8-C9 173°; C4-C8-C9-O10 -17°; hydrogen bond O5-H···O10 1.94 Å | 2.97
4: C1-C2-C3-C4 173°; C2-C3-C4-O5 -175°; C3-C4-O5-H19 -176°; C3-C4-C8-C9 -173°; C4-C8-C9-O10 142° | 3.06
5: C1-C2-C3-C4 -64°; C2-C3-C4-O5 -41°; C3-C4-O5-H19 -69°; C3-C4-C8-C9 68°; C4-C8-C9-O10 19°; hydrogen bond O5-H···O10 1.98 Å | 3.36